# Deprotonation enthalpies (computed, gas phase, 298.15 K, ±2 kJ/mol)

## CC(=O)Nc1cccc(Cl)c1

| ion formed | atom | deprotonation enthalpy (kJ/mol) |
| --- | --- | --- |
| CC(=O)[N-]c1cccc(Cl)c1 | N | 1436 |
| [CH2-]C(=O)Nc1cccc(Cl)c1 | C | 1518 |

## CC(=O)Nc1cccc(F)c1

| ion formed | atom | deprotonation enthalpy (kJ/mol) |
| --- | --- | --- |
| CC(=O)[N-]c1cccc(F)c1 | N | 1441 |
| [CH2-]C(=O)Nc1cccc(F)c1 | C | 1522 |

## CC(=O)Nc1cccc(NC(C)=O)c1

| ion formed | atom | deprotonation enthalpy (kJ/mol) |
| --- | --- | --- |
| CC(=O)[N-]c1cccc(NC(C)=O)c1 | N | 1438 |
| [CH2-]C(=O)Nc1cccc(NC(C)=O)c1 | C | 1521 |

## CC(=O)Oc1cccc(-c2ccccc2)c1

| ion formed | atom | deprotonation enthalpy (kJ/mol) |
| --- | --- | --- |
| [CH2-]C(=O)Oc1cccc(-c2ccccc2)c1 | C | 1506 |

## CC(=O)Oc1cccc(C#N)c1

| ion formed | atom | deprotonation enthalpy (kJ/mol) |
| --- | --- | --- |
| [CH2-]C(=O)Oc1cccc(C#N)c1 | C | 1479 |

## CC(=O)Oc1cccc(C(N)=O)c1

| ion formed | atom | deprotonation enthalpy (kJ/mol) |
| --- | --- | --- |
| CC(=O)Oc1cccc(C([NH-])=O)c1 | N | 1466 |
| [CH2-]C(=O)Oc1cccc(C(N)=O)c1 | C | 1488 |

## CC(=O)Oc1cccc(C2CC2)c1

| ion formed | atom | deprotonation enthalpy (kJ/mol) |
| --- | --- | --- |
| [CH2-]C(=O)Oc1cccc(C2CC2)c1 | C | 1513 |

## CC(=O)Oc1cccc(Cc2ccccc2)c1

| ion formed | atom | deprotonation enthalpy (kJ/mol) |
| --- | --- | --- |
| [CH2-]C(=O)Oc1cccc(Cc2ccccc2)c1 | C | 1510 |